**Enthalpies of isomers (calculated, gas phase, 298.15 K)**

C11H11FO2 (±0.2 kcal/mol):

isomer: ΔH relative to the lowest isomer listed (kcal/mol)
- CO/C=C\[C@H](C=O)c1ccc(F)cc1: 0.5
- CO/C=C/[C@H](C=O)c1ccc(F)cc1: 0.0

C7H11N5O4S (±0.7 kcal/mol):

- O=S(=O)(N[C@H]1O[C@@H]2CCC[C@@H]2O1)c1nnn[nH]1: 12.7
- CNc1nc(NO)cc(S(N)(=O)=O)c1/C=N/O: 33.5
- CS(=O)(=O)CO[C@]1(NC(=O)n2cncn2)CN1: 0.0

C5H9NO5S (±0.2 kcal/mol):

- CS(=O)(=O)[C@H]1C[C@H]([N+](=O)[O-])CO1: 0.0
- CS(=O)(=O)[C@H]1C[C@@H]([N+](=O)[O-])CO1: 2.6

C9H11N3S (±0.6 kcal/mol):

- C#Cc1nc(SC)cc(N(C)C)n1: 53.3
- C(=N\[C@H]1CCCS1)/c1ccncn1: 22.3
- CSc1ccc2nc(CN)[nH]c2c1: 1.1
- c1cnn(CCCc2ccsc2)n1: 32.8
- CC(C)Nc1nncc2sccc12: 25.2
- c1cc2c(cn1)S[C@H]1NCNC[C@H]21: 21.3
- CC(C)Nc1nc2ccncc2s1: 0.0
- CN(C)c1ccc2nc(S)[nH]c2c1: 13.2
- C(#CC1CCCCC1)c1nnsn1: 61.6

C15H19N7O2 (±0.3 kcal/mol):

- c1ncc(N(CO[C@H]2CCC[C@H]3OCN[C@@H]32)c2cnnnc2)cn1: 0.9
- c1ncc(N(CO[C@H]2CCC[C@@H]3OCN[C@@H]32)c2cnnnc2)cn1: 1.1
- c1ncc(N(CO[C@H]2CCC[C@H]3OCN[C@H]32)c2cnnnc2)cn1: 1.5
- c1ncc(N(CO[C@H]2CCC[C@@H]3OCN[C@H]32)c2cnnnc2)cn1: 0.0

C10H18F2N2O2 (±0.3 kcal/mol):

- NC[C@H]1ON[C@H](C(F)F)[C@H]1[C@@H](O)C1CCC1: 0.0
- NC[C@H]1ON[C@@H](C(F)F)[C@H]1[C@H](O)C1CCC1: 1.5
- NC[C@H]1ON[C@@H](C(F)F)[C@H]1[C@@H](O)C1CCC1: 3.1
- NC[C@H]1ON[C@H](C(F)F)[C@@H]1[C@@H](O)C1CCC1: 3.5

C10H13N7O4S (±0.3 kcal/mol):

- C[C@]1(/N=N/c2nc[nH]n2)CC[C@@H](S(=O)(=O)c2ncno2)OC1: 0.6
- C[C@]1(/N=N/c2nc[nH]n2)CC[C@H](S(=O)(=O)c2ncno2)OC1: 0.0

C11H15NO (±0.2 kcal/mol):

- C=C/C=C(/CC#N)C(=O)C(C)(C)C: 1.0
- C=C/C=C(\CC#N)C(=O)C(C)(C)C: 0.0